Conformers of O=C(Cc1ncc(S)nc1C[C@@H]1CCCCS1)c1cccnc1, computed (isolated molecules, atoms numbered as in the SMILES, hydrogens last, ±0.4 kJ/mol)

conformer: shape | relative energy (kJ/mol)
1: O1-C2-C3-C4 103°; C2-C3-C4-N5 106°; C6-C7-S8-H27 -180°; N9-C10-C11-C12 69°; C10-C11-C12-C13 -175°; C11 on C12 equatorial | 0.00
2: O1-C2-C3-C4 110°; C2-C3-C4-N5 -9°; C6-C7-S8-H27 -180°; N9-C10-C11-C12 70°; C10-C11-C12-C13 -173°; C11 on C12 equatorial | 2.30
3: O1-C2-C3-C4 -8°; C2-C3-C4-N5 -104°; C6-C7-S8-H27 1°; N9-C10-C11-C12 -79°; C10-C11-C12-C13 63°; C11 on C12 equatorial | 7.99
4: O1-C2-C3-C4 9°; C2-C3-C4-N5 -88°; C6-C7-S8-H27 2°; N9-C10-C11-C12 109°; C10-C11-C12-C13 -56°; C11 on C12 equatorial | 9.13
5: O1-C2-C3-C4 -105°; C2-C3-C4-N5 0°; C6-C7-S8-H27 -1°; N9-C10-C11-C12 94°; C10-C11-C12-C13 -71°; C11 on C12 equatorial | 13.56